Computed proton affinities of COC(=O)OCCO (isolated molecules, 298.15 K, machine-learned potential, ±0.5 kcal/mol)

| ion formed | atom | proton affinity (kcal/mol) |
| --- | --- | --- |
| COC(=[OH+])OCCO | O | 207.3 |
| COC(=O)[OH+]CCO | O | 185.1 |